## Conformers, computed (isolated molecules, atoms numbered as in the SMILES, hydrogens last, from a machine-learned potential, ±0.4 kJ/mol)

### C[Si](C)(C)[C@]1(C#N)CCC[C@H](NC(=O)c2nn[nH]n2)C1

conformer	shape	energy above the lowest (kJ/mol)
1	C1-Si2-C5-C6 60°; C10-C11-N12-C13 -64°; C11-N12-C13-O14 -1°; N12-C13-C15-N16 -1°; Si2 on C5 equatorial; C6 on C5 axial; N12 on C11 equatorial	0.00
2	C1-Si2-C5-C6 61°; C10-C11-N12-C13 79°; C11-N12-C13-O14 3°; N12-C13-C15-N16 2°; Si2 on C5 equatorial; C6 on C5 axial; N12 on C11 equatorial	1.69
3	C1-Si2-C5-C6 -60°; C10-C11-N12-C13 -64°; C11-N12-C13-O14 -2°; N12-C13-C15-N16 178°; Si2 on C5 equatorial; C6 on C5 axial; N12 on C11 equatorial	6.90
4	C1-Si2-C5-C6 -180°; C10-C11-N12-C13 162°; C11-N12-C13-O14 0°; N12-C13-C15-N16 179°; Si2 on C5 equatorial; C6 on C5 axial; N12 on C11 equatorial	8.46

### C[Si](C)(C)[C@]1(C#N)CCC[C@@H](NC(=O)c2nn[nH]n2)C1

conformer	shape	energy above the lowest (kJ/mol)
1	C1-Si2-C5-C6 180°; C10-C11-N12-C13 -79°; C11-N12-C13-O14 0°; N12-C13-C15-N16 3°; Si2 on C5 equatorial; C6 on C5 axial; N12 on C11 axial	0.00
2	C1-Si2-C5-C6 -179°; C10-C11-N12-C13 -166°; C11-N12-C13-O14 8°; N12-C13-C15-N16 176°; Si2 on C5 equatorial; C6 on C5 axial; N12 on C11 axial	1.32
3	C1-Si2-C5-C6 58°; C10-C11-N12-C13 -79°; C11-N12-C13-O14 -2°; N12-C13-C15-N16 -177°; Si2 on C5 equatorial; C6 on C5 axial; N12 on C11 axial	2.31
4	C1-Si2-C5-C6 -53°; C10-C11-N12-C13 -159°; C11-N12-C13-O14 3°; N12-C13-C15-N16 -2°	15.43
5	C1-Si2-C5-C6 53°; C10-C11-N12-C13 -162°; C11-N12-C13-O14 1°; N12-C13-C15-N16 1°	17.47